Calculated positions (Å), relaxed molecules. Atoms in the order of the SMILES, hydrogens last

## C=C/C=N\OC(=O)CC1CC1

Positions:
C1 3.947 1.434 2.708
C2 2.786 0.936 2.268
C3 2.263 1.320 0.967
N4 1.176 0.937 0.405
O5 0.485 0.039 1.243
C6 -0.694 -0.426 0.706
O7 -1.333 -1.173 1.385
C8 -1.075 0.049 -0.672
C9 -2.335 -0.612 -1.149
C10 -2.579 -0.705 -2.628
C11 -2.243 -1.940 -1.835
H12 4.347 1.155 3.671
H13 4.520 2.131 2.112
H14 2.211 0.241 2.859
H15 2.833 2.016 0.363
H16 -1.170 1.136 -0.642
H17 -0.246 -0.150 -1.353
H18 -3.200 -0.462 -0.520
H19 -1.817 -0.310 -3.285
H20 -3.590 -0.590 -2.985
H21 -3.027 -2.658 -1.654
H22 -1.258 -2.367 -1.964

Angles: C1–C2–C3 121°, C2–C3–N4 128°, C3–N4–O5 110°, N4–O5–C6 114°, O5–C6–O7 117°, O5–C6–C8 118°, O7–C6–C8 126°, C6–C8–C9 111°, C8–C9–C10 118°, C8–C9–C11 119°, C10–C9–C11 60°, C9–C10–C11 60°, C9–C11–C10 60°

## C[S@@](=O)[C@H]1O[C@@H]1c1ccccc1

Positions:
C1 0.928 -3.850 -1.105
S2 1.906 -2.347 -1.037
O3 2.184 -1.941 -2.434
C4 0.540 -1.319 -0.480
O5 0.143 -1.540 0.860
C6 0.785 -0.292 0.536
C7 -0.047 0.931 0.612
C8 -1.438 0.854 0.587
C9 -2.199 2.015 0.629
C10 -1.577 3.259 0.694
C11 -0.190 3.338 0.725
C12 0.573 2.176 0.688
H13 1.590 -4.647 -1.434
H14 0.125 -3.706 -1.826
H15 0.540 -4.063 -0.110
H16 -0.244 -1.186 -1.223
H17 1.796 -0.213 0.921
H18 -1.915 -0.116 0.554
H19 -3.278 1.951 0.614
H20 -2.172 4.160 0.727
H21 0.298 4.300 0.782
H22 1.654 2.235 0.717

Angles: C1–S2–O3 107°, C1–S2–C4 94°, O3–S2–C4 106°, S2–C4–O5 115°, S2–C4–C6 119°, O5–C4–C6 60°, C4–O5–C6 62°, C4–C6–O5 58°, C4–C6–C7 121°, O5–C6–C7 117°, C6–C7–C8 121°, C6–C7–C12 119°, C8–C7–C12 120°, C7–C8–C9 120°, C8–C9–C10 120°, C9–C10–C11 120°, C10–C11–C12 120°, C7–C12–C11 120°

## N#CC[C@@H]1C(=O)N[C@@H]1O

Positions:
N1 -0.930 2.546 0.597
C2 -0.186 1.944 -0.053
C3 0.745 1.112 -0.818
C4 0.472 -0.373 -0.638
C5 -0.987 -0.834 -0.799
O6 -1.783 -0.847 -1.695
N7 -1.026 -1.267 0.503
C8 0.360 -0.944 0.813
O9 0.564 -0.101 1.896
H10 0.646 1.371 -1.871
H11 1.759 1.356 -0.502
H12 1.149 -0.945 -1.269
H13 -1.704 -1.832 0.990
H14 0.988 -1.814 0.992
H15 -0.068 0.626 1.856

Angles: N1–C2–C3 176°, C2–C3–C4 112°, C3–C4–C5 117°, C3–C4–C8 119°, C5–C4–C8 85°, C4–C5–O6 135°, C4–C5–N7 91°, O6–C5–N7 133°, C5–N7–C8 96°, C4–C8–N7 87°, C4–C8–O9 119°, N7–C8–O9 116°

## CS(=O)(=O)c1ccnc(F)n1

Positions:
C1 -1.849 0.589 1.572
S2 -1.470 0.850 -0.126
O3 -2.381 0.104 -0.940
O4 -1.282 2.250 -0.346
C5 0.128 0.065 -0.306
C6 0.419 -0.644 -1.457
C7 1.709 -1.156 -1.530
N8 2.602 -0.992 -0.551
C9 2.173 -0.306 0.488
F10 3.039 -0.151 1.466
N11 0.994 0.249 0.688
H12 -2.804 1.085 1.730
H13 -1.934 -0.477 1.757
H14 -1.070 1.041 2.177
H15 -0.318 -0.788 -2.231
H16 2.041 -1.720 -2.389

Angles: C1–S2–O3 110°, C1–S2–O4 109°, C1–S2–C5 103°, O3–S2–O4 120°, O3–S2–C5 106°, O4–S2–C5 107°, S2–C5–C6 120°, S2–C5–N11 116°, C6–C5–N11 124°, C5–C6–C7 115°, C6–C7–N8 122°, C7–N8–C9 115°, N8–C9–F10 116°, N8–C9–N11 129°, F10–C9–N11 115°, C5–N11–C9 114°

## C=C(/C=C\OC)[C@@H]1CO1

Positions:
C1 2.730 0.282 -0.299
C2 1.427 0.077 -0.050
C3 0.752 -1.113 -0.559
C4 -0.545 -1.438 -0.477
O5 -1.487 -0.663 0.118
C6 -2.774 -1.259 0.165
C7 0.658 1.064 0.756
C8 0.259 2.353 0.190
O9 1.344 2.259 1.119
H10 3.296 -0.425 -0.889
H11 3.231 1.156 0.087
H12 1.373 -1.827 -1.083
H13 -0.908 -2.365 -0.908
H14 -3.431 -0.542 0.644
H15 -3.140 -1.471 -0.841
H16 -2.753 -2.180 0.748
H17 0.037 0.655 1.542
H18 0.556 2.581 -0.826
H19 -0.624 2.854 0.565

Angles: C1–C2–C3 121°, C1–C2–C7 120°, C3–C2–C7 119°, C2–C3–C4 129°, C3–C4–O5 124°, C4–O5–C6 114°, C2–C7–C8 121°, C2–C7–O9 116°, C8–C7–O9 59°, C7–C8–O9 59°, C7–O9–C8 62°

## C=C[C@@H](CC)O/C=C\[S@](C)=O

Positions:
C1 2.486 -0.993 -0.879
C2 2.220 0.299 -1.058
C3 0.948 0.973 -0.639
C4 0.121 1.418 -1.834
C5 -1.111 2.216 -1.436
O6 0.125 0.098 0.136
C7 0.484 -0.038 1.434
C8 0.054 -1.072 2.156
S9 -0.821 -2.436 1.435
C10 -2.426 -1.631 1.320
O11 -0.929 -3.467 2.494
H12 1.783 -1.650 -0.388
H13 3.417 -1.418 -1.224
H14 2.938 0.941 -1.557
H15 1.186 1.849 -0.023
H16 0.767 2.013 -2.483
H17 -0.158 0.526 -2.396
H18 -1.768 1.624 -0.803
H19 -0.833 3.114 -0.884
H20 -1.674 2.524 -2.315
H21 1.098 0.753 1.852
H22 0.278 -1.178 3.207
H23 -2.737 -1.339 2.320
H24 -3.116 -2.359 0.899
H25 -2.330 -0.767 0.664

Angles: C1–C2–C3 125°, C2–C3–C4 112°, C2–C3–O6 111°, C4–C3–O6 107°, C3–C4–C5 113°, C3–O6–C7 115°, O6–C7–C8 121°, C7–C8–S9 122°, C8–S9–C10 97°, C8–S9–O11 106°, C10–S9–O11 107°

## C#CC1=CCC[C@@H]1[C@@H]1CO1

Positions:
C1 -0.409 -3.183 -0.191
C2 -0.234 -2.080 0.269
C3 -0.016 -0.759 0.750
C4 -0.053 -0.362 2.031
C5 0.307 1.088 2.175
C6 0.204 1.615 0.733
C7 0.369 0.382 -0.174
C8 -0.471 0.448 -1.415
C9 -0.039 -0.152 -2.671
O10 0.039 1.265 -2.471
H11 -0.564 -4.160 -0.575
H12 -0.260 -1.019 2.863
H13 1.324 1.183 2.568
H14 -0.347 1.620 2.864
H15 -0.793 2.030 0.574
H16 0.926 2.394 0.505
H17 1.412 0.258 -0.487
H18 -1.539 0.563 -1.245
H19 0.917 -0.660 -2.708
H20 -0.777 -0.470 -3.396

Angles: C1–C2–C3 177°, C2–C3–C4 126°, C2–C3–C7 122°, C4–C3–C7 111°, C3–C4–C5 112°, C4–C5–C6 103°, C5–C6–C7 106°, C3–C7–C6 102°, C3–C7–C8 113°, C6–C7–C8 113°, C7–C8–C9 122°, C7–C8–O10 116°, C9–C8–O10 60°, C8–C9–O10 59°, C8–O10–C9 61°

## C#CCCSSCC(C)(C)C

Positions:
C1 3.396 0.640 0.105
C2 3.040 -0.510 0.056
C3 2.593 -1.900 0.009
C4 2.021 -2.396 1.334
S5 0.578 -1.474 1.931
S6 -0.785 -1.778 0.452
C7 -0.582 -0.336 -0.645
C8 -1.483 0.867 -0.350
C9 -1.215 1.421 1.046
C10 -1.146 1.934 -1.392
C11 -2.952 0.476 -0.479
H12 3.714 1.652 0.149
H13 3.432 -2.539 -0.273
H14 1.834 -2.014 -0.767
H15 2.755 -2.292 2.135
H16 1.750 -3.447 1.246
H17 0.467 -0.044 -0.612
H18 -0.800 -0.718 -1.647
H19 -1.814 2.318 1.211
H20 -0.163 1.679 1.171
H21 -1.478 0.695 1.814
H22 -0.099 2.233 -1.317
H23 -1.326 1.567 -2.403
H24 -1.763 2.821 -1.239
H25 -3.219 -0.289 0.249
H26 -3.590 1.344 -0.310
H27 -3.167 0.090 -1.477

Angles: C1–C2–C3 179°, C2–C3–C4 113°, C3–C4–S5 115°, C4–S5–S6 103°, S5–S6–C7 104°, S6–C7–C8 116°, C7–C8–C9 111°, C7–C8–C10 107°, C7–C8–C11 110°, C9–C8–C10 109°, C9–C8–C11 110°, C10–C8–C11 109°